# Computed conformers of C=Cc1cc(-c2ccncc2)[nH]n1 (isolated molecules, atoms numbered as in the SMILES, hydrogens last, machine-learned potential, ±0.4 kJ/mol)

conformer  shape                              energy above the lowest (kJ/mol)
1          C1-C2-C3-C4 2°; C4-C5-C6-C7 -156°  0.00
2          C1-C2-C3-C4 180°; C4-C5-C6-C7 24°  3.56